Reaction enthalpies from bond strengths (calculated, isolated molecules, 298.15 K, bond dissociation enthalpies in kcal/mol, from a machine-learned potential, ±0.5 kcal/mol):

CC(=C=O)CC(=O)O + methane (C) -> propionic acid (CCC(=O)O) + CC=C=O
Broken: C-C in CC(=C=O)CC(=O)O 84.4, C-H in methane (C) 104.7
Formed: C-C in propionic acid (CCC(=O)O) 86.7, C-H in CC=C=O 100.7
ΔH = 189.1 - 187.4 = 1.7 kcal/mol

CC(=C=O)CF + hydrogen peroxide (OO) -> O=C=C(CO)CF + water (O)
Broken: C-H in CC(=C=O)CF 91.7, O-O in hydrogen peroxide (OO) 50.1
Formed: C-O in O=C=C(CO)CF 84.9, H-O in water (O) 118.6
ΔH = 141.8 - 203.5 = -61.7 kcal/mol

CC(=C=O)[N+](=O)[O-] + ammonia (N) -> methylamine (CN) + O=C=C[N+](=O)[O-]
Broken: C-C in CC(=C=O)[N+](=O)[O-] 102.6, N-H in ammonia (N) 107.2
Formed: C-N in methylamine (CN) 84.2, C-H in O=C=C[N+](=O)[O-] 110.6
ΔH = 209.8 - 194.8 = 15.0 kcal/mol